## Calculated electron affinities of radicals (gas phase, 298.15 K, from a machine-learned potential, ±2 kJ/mol)

{"radical": "COCCCC[CH]C#N", "anion": "COCCCC[CH-]C#N", "electron_affinity_kj_per_mol": 141.4}
{"radical": "COCCCC[CH]C(=O)O", "anion": "COCCCC[CH-]C(=O)O", "electron_affinity_kj_per_mol": 165.3}
{"radical": "COCCCCCC([O])=O", "anion": "COCCCCCC(=O)[O-]", "electron_affinity_kj_per_mol": 328.7}
{"radical": "COCCCC[CH]C=O", "anion": "COCCCC[CH-]C=O", "electron_affinity_kj_per_mol": 173.2}